Enthalpies of homolysis (computed, isolated molecules, 298.15 K, ±0.02 eV)

CP(C)C(=N)CCF

bond: radicals formed; enthalpy of homolysis (eV)
C-P: C[P]C + N=[C]CCF; 2.958
C-P: [CH3] + C[P]C(=N)CCF; 3.089
C-C: [CH2]C(=N)P(C)C + [CH2]F; 3.576
C-C: CP(C)[C]=N + [CH2]CF; 3.597
N-H: CP(C)C(=[N])CCF + [H]; 3.731
C-H: CP(C)C(=N)[CH]CF + [H]; 3.921
C-H: [CH2]P(C)C(=N)CCF + [H]; 4.235
C-H: CP(C)C(=N)C[CH]F + [H]; 4.319
C-F: [CH2]CC(=N)P(C)C + [F]; 4.894

Sc1cccnc1C1CC1

S-H: [S]c1cccnc1C1CC1 + [H]; 3.441
C-S: [SH] + [c]1cccnc1C1CC1; 3.757
C-H: Sc1cccnc1[C]1CC1 + [H]; 4.322
C-H: Sc1cc[c]nc1C1CC1 + [H]; 4.649
C-H: Sc1cccnc1C1[CH]C1 + [H]; 4.712
C-C: Sc1[c]nccc1 + [CH]1CC1; 4.753
C-H: Sc1[c]ccnc1C1CC1 + [H]; 4.885
C-H: Sc1c[c]cnc1C1CC1 + [H]; 4.924

C=C(C)S

S-H: C=C(C)[S] + [H]; 3.533
C-S: C=[C]C + [SH]; 3.661
C-H: [CH2]C(=C)S + [H]; 3.880
C-C: C=[C]S + [CH3]; 4.179
C-H: [CH]=C(C)S + [H]; 4.832

NCC1COC(C(=O)O)C1

C-C: [CH2]N + O=C(O)C1C[CH]CO1; 3.557
C-H: NCC1CO[C](C(=O)O)C1 + [H]; 3.672
C-N: [NH2] + [CH2]C1COC(C(=O)O)C1; 3.726
C-C: NCC1C[CH]OC1 + O=[C]O; 3.792
C-H: N[CH]C1COC(C(=O)O)C1 + [H]; 4.017
C-H: NCC1[CH]OC(C(=O)O)C1 + [H]; 4.161
C-H: NC[C]1COC(C(=O)O)C1 + [H]; 4.238
C-H: NCC1[CH]C(C(=O)O)OC1 + [H]; 4.310
N-H: [NH]CC1COC(C(=O)O)C1 + [H]; 4.339
C-O: NCC1COC([C]=O)C1 + [OH]; 4.752
O-H: NCC1COC(C([O])=O)C1 + [H]; 4.820